Computed reaction enthalpies from bond strengths (isolated molecules, 298.15 K, bond dissociation enthalpies in kJ/mol, ±2 kJ/mol)

CC(=O)C1C(=O)OCC1[SiH3] + [H][H] -> CC=O + O=C1CC([SiH3])CO1: ΔH -6.3 kJ/mol
  broken: C-C in CC(=O)C1C(=O)OCC1[SiH3] 322.2, H-H in [H][H] 435.4
  formed: C-H in CC=O 372.9, C-H in O=C1CC([SiH3])CO1 391.0